Calculated proton affinities (isolated molecules, 298.15 K, ±0.6 kcal/mol)

CN(C)c1csc(S(C)(=O)=O)n1

| ion formed | atom | proton affinity (kcal/mol) |
| --- | --- | --- |
| CN(C)c1csc(S(C)(=O)=O)[nH+]1 | N | 215.8 |
| C[NH+](C)c1csc(S(C)(=O)=O)n1 | N | 213.8 |
| CN(C)c1csc(S(C)(=O)=[OH+])n1 | O | 198.9 |

O=[N+]([O-])CNS(=O)(=O)c1cccc(Cl)c1

| ion formed | atom | proton affinity (kcal/mol) |
| --- | --- | --- |
| O=[N+]([O-])CNS(=O)(=[OH+])c1cccc(Cl)c1 | O | 190.6 |

CSc1cc(C(=O)O)oc1[N+](=O)[O-]

| ion formed | atom | proton affinity (kcal/mol) |
| --- | --- | --- |
| CSc1cc(C(O)=[OH+])oc1[N+](=O)[O-] | O | 190.9 |
| C[SH+]c1cc(C(=O)O)oc1[N+](=O)[O-] | S | 187.0 |

C=CN=CC=Cc1ccc([N+](=O)[O-])cc1

| ion formed | atom | proton affinity (kcal/mol) |
| --- | --- | --- |
| C=C[NH+]=CC=Cc1ccc([N+](=O)[O-])cc1 | N | 222.3 |